**Deprotonation enthalpies of CCC(Br)(N(CCC(F)(F)F)c1cnno1)S(N)(=O)=O (calculated, gas phase, 298.15 K, machine-learned potential, ±0.03 eV)**

ion formed,atom,deprotonation enthalpy (eV)
CCC(Br)(N(CCC(F)(F)F)c1cnno1)S([NH-])(=O)=O,N,13.977